One bond to hydrogen stretched or pressed, computed positions (Å) and forces (kcal/mol/Å, ±0.2). Atoms in the order of the SMILES, hydrogens last

molecule,bond,relaxed length (Å),length (Å),"force on H, away from its neighbour (kcal/mol/Å)",energy above the relaxed shape (kcal/mol)
O=C(/C=C\[C@@H](O)C1CCC1)[C@H]1CO1,C10–H24,1.089,1.198,-60.6,3.7

O=C(/C=C\[C@@H](O)C1CCC1)[C@H]1CO1:

atom x y z Fx Fy Fz
O1 2.394 -1.141 0.131 0.0 -0.5 -0.4
C2 2.365 -0.283 0.999 -0.6 0.4 0.2
C3 1.125 0.299 1.544 -0.3 -0.3 -0.3
C4 -0.053 0.269 0.901 -0.1 0.3 0.8
C5 -0.308 -0.326 -0.465 0.3 0.3 -0.2
O6 -0.304 -1.743 -0.401 0.0 -0.2 0.0
C7 -1.647 0.129 -0.999 0.3 1.2 1.4
C8 -2.154 -0.461 -2.331 -0.3 -0.4 0.8
C9 -3.576 -0.471 -1.729 -1.7 1.2 0.5
C10 -2.936 -0.399 -0.325 -23.9 32.8 36.4
C11 3.663 0.230 1.537 0.3 0.1 0.4
C12 3.872 1.679 1.652 0.3 0.8 0.0
O13 3.633 0.884 2.805 0.1 0.0 -0.2
H14 1.207 0.773 2.512 0.0 0.2 0.0
H15 -0.909 0.710 1.402 0.4 -0.2 -0.3
H16 0.482 0.010 -1.148 -0.3 -0.1 0.2
H17 0.618 -1.983 -0.245 -0.1 0.0 0.0
H18 -1.657 1.221 -1.036 0.0 -0.1 -0.3
H19 -1.984 0.115 -3.239 -0.1 0.0 0.3
H20 -1.773 -1.472 -2.459 0.2 -0.2 -0.1
H21 -4.113 0.446 -1.966 0.2 -0.2 -0.2
H22 -4.213 -1.324 -1.949 -0.1 -0.2 0.2
H23 -2.767 -1.393 0.085 -1.0 1.4 1.7
H24 -3.466 0.293 0.497 26.8 -35.8 -40.9
H25 4.512 -0.417 1.360 0.1 -0.2 -0.1
H26 4.878 2.067 1.555 -0.6 -0.3 0.0
H27 3.064 2.349 1.382 0.3 -0.2 0.2